Electron affinities of radicals (calculated, gas phase, 298.15 K, machine-learned potential, ±1.7 kJ/mol)

radical,anion,electron affinity (kJ/mol)
CCC(O)[S],CCC(O)[S-],239